Bond strengths, calculated (isolated molecules, 298.15 K, machine-learned potential, ±0.5 kcal/mol):

CC(C)N1CC(Cl)CC1=O:

bond: radicals formed, bond dissociation enthalpy (kcal/mol)
C-H: [CH2]C(C)N1CC(Cl)CC1=O + hydrogen atom ([H]), 102.1
C-H: CC(C)N1C[C](Cl)CC1=O + hydrogen atom ([H]), 96.3
C-H: CC(C)N1CC(Cl)[CH]C1=O + hydrogen atom ([H]), 95.8
C-H: C[C](C)N1CC(Cl)CC1=O + hydrogen atom ([H]), 95.1
C-N: isopropyl radical (C[CH]C) + O=C1CC(Cl)C[N]1, 94.9
C-H: CC(C)N1[CH]C(Cl)CC1=O + hydrogen atom ([H]), 89.5
C-C: methyl radical ([CH3]) + C[CH]N1CC(Cl)CC1=O, 83.4
C-Cl: CC(C)N1C[CH]CC1=O + chlorine atom ([Cl]), 82.5

CC(C)N1CC(F)CC1=O:

C-F: CC(C)N1C[CH]CC1=O + fluorine atom ([F]), 112.4
C-H: [CH2]C(C)N1CC(F)CC1=O + hydrogen atom ([H]), 102.2
C-H: CC(C)N1C[C](F)CC1=O + hydrogen atom ([H]), 100.1
C-H: CC(C)N1CC(F)[CH]C1=O + hydrogen atom ([H]), 97.8
C-H: C[C](C)N1CC(F)CC1=O + hydrogen atom ([H]), 95.9
C-N: isopropyl radical (C[CH]C) + O=C1CC(F)C[N]1, 94.9
C-H: CC(C)N1[CH]C(F)CC1=O + hydrogen atom ([H]), 91.2
C-C: methyl radical ([CH3]) + C[CH]N1CC(F)CC1=O, 83.2

CC(C)N1CC(N)CC1=O:

C-H: [CH2]C(C)N1CC(N)CC1=O + hydrogen atom ([H]), 102.1
N-H: CC(C)N1CC([NH])CC1=O + hydrogen atom ([H]), 100.5
C-H: CC(C)N1CC(N)[CH]C1=O + hydrogen atom ([H]), 96.0
C-H: C[C](C)N1CC(N)CC1=O + hydrogen atom ([H]), 95.0
C-N: isopropyl radical (C[CH]C) + NC1C[N]C(=O)C1, 94.2
C-H: CC(C)N1[CH]C(N)CC1=O + hydrogen atom ([H]), 92.4
C-H: CC(C)N1C[C](N)CC1=O + hydrogen atom ([H]), 91.5
C-N: CC(C)N1C[CH]CC1=O + amino radical ([NH2]), 84.9
C-C: methyl radical ([CH3]) + C[CH]N1CC(N)CC1=O, 83.0